Computed effects of one substituent (isolated molecules, 298.15 K, ±2 kJ/mol):

Bond dissociation enthalpy

substituent	molecule	product	bond dissociation enthalpy (kJ/mol)
phenyl	O=CC1CCN(c2ccccc2)CC1	O=CC1C[CH]N(c2ccccc2)CC1 + [H]	374
tert-butyl	CC(C)(C)N1CCC(C=O)CC1	CC(C)(C)N1[CH]CC(C=O)CC1 + [H]	379
vinyl	C=CN1CCC(C=O)CC1	C=CN1[CH]CC(C=O)CC1 + [H]	381
hydroxymethyl	O=CC1CCN(CO)CC1	O=CC1C[CH]N(CO)CC1 + [H]	383
H	O=CC1CCNCC1	O=CC1C[CH]NCC1 + [H]	384
methyl	CN1CCC(C=O)CC1	CN1[CH]CC(C=O)CC1 + [H]	384
dimethylamino	CN(C)N1CCC(C=O)CC1	CN(C)N1[CH]CC(C=O)CC1 + [H]	385
ethyl	CCN1CCC(C=O)CC1	CCN1[CH]CC(C=O)CC1 + [H]	386
aminomethyl	NCN1CCC(C=O)CC1	NCN1[CH]CC(C=O)CC1 + [H]	386
cyclopropyl	O=CC1CCN(C2CC2)CC1	O=CC1C[CH]N(C2CC2)CC1 + [H]	386
acetyl	CC(=O)N1CCC(C=O)CC1	CC(=O)N1[CH]CC(C=O)CC1 + [H]	387
benzyl	O=CC1CCN(Cc2ccccc2)CC1	O=CC1C[CH]N(Cc2ccccc2)CC1 + [H]	387
amino	NN1CCC(C=O)CC1	NN1[CH]CC(C=O)CC1 + [H]	388
nitro	O=CC1CCN([N+](=O)[O-])CC1	O=CC1C[CH]N([N+](=O)[O-])CC1 + [H]	390
ethynyl	C#CN1CCC(C=O)CC1	C#CN1[CH]CC(C=O)CC1 + [H]	390
carbamoyl	NC(=O)N1CCC(C=O)CC1	NC(=O)N1[CH]CC(C=O)CC1 + [H]	390
methoxycarbonyl	COC(=O)N1CCC(C=O)CC1	COC(=O)N1[CH]CC(C=O)CC1 + [H]	391
formyl	O=CC1CCN(C=O)CC1	O=CC1C[CH]N(C=O)CC1 + [H]	391
mercapto	O=CC1CCN(S)CC1	O=CC1C[CH]N(S)CC1 + [H]	392
carboxy	O=CC1CCN(C(=O)O)CC1	O=CC1C[CH]N(C(=O)O)CC1 + [H]	392
cyano	N#CN1CCC(C=O)CC1	N#CN1[CH]CC(C=O)CC1 + [H]	396
methylsulfonyl	CS(=O)(=O)N1CCC(C=O)CC1	CS(=O)(=O)N1[CH]CC(C=O)CC1 + [H]	396
acetamido	CC(=O)NN1CCC(C=O)CC1	CC(=O)NN1[CH]CC(C=O)CC1 + [H]	396
methoxy	CON1CCC(C=O)CC1	CON1[CH]CC(C=O)CC1 + [H]	397
hydroxy	O=CC1CCN(O)CC1	O=CC1C[CH]N(O)CC1 + [H]	398
acetoxy	CC(=O)ON1CCC(C=O)CC1	CC(=O)ON1[CH]CC(C=O)CC1 + [H]	399
trifluoromethyl	O=CC1CCN(C(F)(F)F)CC1	O=CC1C[CH]N(C(F)(F)F)CC1 + [H]	402
fluoro	O=CC1CCN(F)CC1	O=CC1C[CH]N(F)CC1 + [H]	403

Proton affinity

substituent	molecule	product	proton affinity (kJ/mol)
nitro	CC#CNC(=O)N[N+](=O)[O-]	CC#CNC(=[OH+])N[N+](=O)[O-]	832
4-pyridyl	CC#CNC(=O)Nc1ccncc1	CC#CNC(=[OH+])Nc1ccncc1	872
H	CC#CNC(N)=O	CC#CNC(N)=[OH+]	877
methoxy	CC#CNC(=O)NOC	CC#CNC(=[OH+])NOC	891
propargyl	C#CCNC(=O)NC#CC	C#CCNC(=[OH+])NC#CC	898
cyclobutyl	CC#CNC(=O)NC1CCC1	CC#CNC(=[OH+])NC1CCC1	908

substituent	molecule	product	proton affinity (kJ/mol)
cyano	N#Cc1cc(C=O)ccn1	N#Cc1cc(C=O)cc[nH+]1	850
nitro	O=Cc1ccnc([N+](=O)[O-])c1	O=Cc1cc[nH+]c([N+](=O)[O-])c1	851
fluoro	O=Cc1ccnc(F)c1	O=Cc1cc[nH+]c(F)c1	861
trifluoromethyl	O=Cc1ccnc(C(F)(F)F)c1	O=Cc1cc[nH+]c(C(F)(F)F)c1	864
methylsulfonyl	CS(=O)(=O)c1cc(C=O)ccn1	CS(=O)(=O)c1cc(C=O)cc[nH+]1	879
chloro	O=Cc1ccnc(Cl)c1	O=Cc1cc[nH+]c(Cl)c1	880
bromo	O=Cc1ccnc(Br)c1	O=Cc1cc[nH+]c(Br)c1	884
formyl	O=Cc1ccnc(C=O)c1	O=Cc1cc[nH+]c(C=O)c1	889
hydroxy	O=Cc1ccnc(O)c1	O=Cc1cc[nH+]c(O)c1	890
carboxy	O=Cc1ccnc(C(=O)O)c1	O=Cc1cc[nH+]c(C(=O)O)c1	891
mercapto	O=Cc1ccnc(S)c1	O=Cc1cc[nH+]c(S)c1	898
carbamoyl	NC(=O)c1cc(C=O)ccn1	NC(=O)c1cc(C=O)cc[nH+]1	899
H	O=Cc1ccncc1	O=Cc1cc[nH+]cc1	905
acetyl	CC(=O)c1cc(C=O)ccn1	CC(=O)c1cc(C=O)cc[nH+]1	907
ethynyl	C#Cc1cc(C=O)ccn1	C#Cc1cc(C=O)cc[nH+]1	908
methoxy	COc1cc(C=O)ccn1	COc1cc(C=O)cc[nH+]1	911
methylthio	CSc1cc(C=O)ccn1	CSc1cc(C=O)cc[nH+]1	915
acetoxy	CC(=O)Oc1cc(C=O)ccn1	CC(=O)Oc1cc(C=O)cc[nH+]1	918
vinyl	C=Cc1cc(C=O)ccn1	C=Cc1cc(C=O)cc[nH+]1	919
methoxycarbonyl	COC(=O)c1cc(C=O)ccn1	COC(=O)c1cc(C=O)cc[nH+]1	920
amino	Nc1cc(C=O)ccn1	Nc1cc(C=O)cc[nH+]1	924
cyclopropyl	O=Cc1ccnc(C2CC2)c1	O=Cc1cc[nH+]c(C2CC2)c1	928
ethyl	CCc1cc(C=O)ccn1	CCc1cc(C=O)cc[nH+]1	928
isopropyl	CC(C)c1cc(C=O)ccn1	CC(C)c1cc(C=O)cc[nH+]1	930
hydroxymethyl	O=Cc1ccnc(CO)c1	O=Cc1cc[nH+]c(CO)c1	930
phenyl	O=Cc1ccnc(-c2ccccc2)c1	O=Cc1cc[nH+]c(-c2ccccc2)c1	933
tert-butyl	CC(C)(C)c1cc(C=O)ccn1	CC(C)(C)c1cc(C=O)cc[nH+]1	936
benzyl	O=Cc1ccnc(Cc2ccccc2)c1	O=Cc1cc[nH+]c(Cc2ccccc2)c1	946
dimethylamino	CN(C)c1cc(C=O)ccn1	CN(C)c1cc(C=O)cc[nH+]1	951
aminomethyl	NCc1cc(C=O)ccn1	NCc1cc(C=O)cc[nH+]1	955